Tautomers, computed (isolated molecules, 298.15 K, ±0.5 kcal/mol)

tautomer A: tautomer B, ΔH (A to B) (kcal/mol), ΔG (A to B) (kcal/mol)
C=C(O)N=c1cc(SC)cc[nH]1: CSc1ccnc(NC(C)=O)c1, -33.9, -34.7
C=C(O)Nc1cc(SC)ccn1: CSc1ccnc(NC(C)=O)c1, -21.9, -22.8
CSc1cc[nH]c(=NC(C)=O)c1: CSc1ccnc(NC(C)=O)c1, -7.9, -8.4
CSc1ccnc(N=C(C)O)c1: CSc1ccnc(NC(C)=O)c1, -6.3, -7.2